Calculated vibrations (isolated molecules, harmonic):

C[Si](C)(C)[C@H]1Cc2ocnc2CO1, C9H15NO2Si

Frequencies (harmonic, cm-1): 38, 55, 86, 129, 142, 158, 164, 177, 181, 192, 216, 257, 262, 287, 326, 379, 480, 500, 622, 636, 672, 679, 687, 704, 708, 742, 758, 769, 820, 838, 858, 866, 867, 906, 948, 989, 1028, 1047, 1105, 1116, 1135, 1197, 1222, 1239, 1275, 1288, 1288, 1295, 1300, 1328, 1362, 1382, 1434, 1457, 1461, 1462, 1469, 1471, 1478, 1488, 1505, 1541, 1705, 2952, 3001, 3026, 3029, 3030, 3032, 3082, 3107, 3109, 3109, 3110, 3112, 3120, 3121, 3285
Zero-point energy: 601 kJ/mol
Entropy at 298.15 K (vibrations below 60 cm^-1 counted as 60): 499.6 J/(mol K)
Rotational constants (GHz): 1.590, 0.397, 0.357

C[Si](C)(C)[C@H]1N[C@H](CC(=O)c2cnncn2)[C@H]2CCCC[C@H]21, C16H26N4OSi

Frequencies (harmonic, cm-1): 19, 30, 34, 46, 59, 76, 88, 102, 138, 145, 151, 157, 167, 175, 184, 190, 206, 217, 221, 247, 293, 311, 335, 355, 359, 367, 403, 446, 453, 484, 511, 588, 593, 601, 639, 654, 675, 678, 700, 704, 734, 756, 764, 786, 799, 801, 814, 840, 849, 859, 863, 873, 879, 912, 926, 936, 947, 971, 983, 988, 997, 1005, 1021, 1058, 1065, 1069, 1087, 1098, 1112, 1122, 1143, 1144, 1169, 1198, 1200, 1242, 1250, 1261, 1277, 1285, 1286, 1291, 1295, 1295, 1314, 1316, 1327, 1344, 1350, 1367, 1374, 1375, 1379, 1388, 1403, 1406, 1455, 1459, 1460, 1463, 1466, 1470, 1475, 1478, 1481, 1487, 1491, 1496, 1507, 1566, 1598, 1758, 2958, 3010, 3014, 3016, 3022, 3024, 3025, 3026, 3026, 3040, 3051, 3061, 3067, 3069, 3077, 3080, 3100, 3106, 3107, 3109, 3110, 3120, 3134, 3204, 3220, 3514
Zero-point energy: 1069 kJ/mol
Entropy at 298.15 K (vibrations below 60 cm^-1 counted as 60): 664.8 J/(mol K)
Rotational constants (GHz): 0.358, 0.210, 0.151

C[Si](C)(C)[C@H]1N[C@H](CC(=O)c2cnncn2)[C@@H]2CCCC[C@@H]21, C16H26N4OSi

Frequencies (harmonic, cm-1): 19, 28, 33, 41, 52, 88, 98, 124, 140, 147, 153, 162, 168, 176, 188, 190, 192, 206, 215, 252, 287, 297, 314, 344, 347, 391, 398, 428, 464, 471, 530, 578, 583, 612, 622, 645, 664, 678, 696, 700, 716, 738, 762, 783, 795, 799, 818, 836, 850, 859, 864, 875, 883, 904, 917, 940, 945, 974, 983, 991, 992, 1017, 1037, 1052, 1066, 1071, 1078, 1104, 1121, 1132, 1146, 1158, 1174, 1197, 1219, 1229, 1245, 1264, 1275, 1287, 1290, 1292, 1296, 1297, 1315, 1320, 1331, 1345, 1352, 1370, 1376, 1377, 1390, 1399, 1409, 1420, 1430, 1449, 1459, 1460, 1461, 1469, 1471, 1473, 1477, 1488, 1493, 1498, 1509, 1566, 1597, 1754, 2955, 2980, 2999, 3013, 3021, 3023, 3025, 3026, 3026, 3028, 3038, 3041, 3069, 3073, 3075, 3081, 3090, 3103, 3107, 3107, 3108, 3110, 3111, 3210, 3223, 3532
Zero-point energy: 1068 kJ/mol
Entropy at 298.15 K (vibrations below 60 cm^-1 counted as 60): 665.2 J/(mol K)
Rotational constants (GHz): 0.438, 0.134, 0.109

C[Si](C)(C)[C@H]1N[C@H](O)N(C(N)=O)[C@@H]1Cl, C7H16ClN3O2Si

Frequencies (harmonic, cm-1): 24, 54, 73, 82, 117, 126, 141, 148, 163, 172, 182, 191, 200, 212, 232, 258, 311, 344, 398, 458, 479, 503, 534, 585, 593, 621, 650, 671, 681, 692, 706, 717, 768, 775, 790, 798, 855, 866, 873, 884, 920, 999, 1041, 1088, 1110, 1158, 1170, 1191, 1242, 1271, 1289, 1290, 1295, 1299, 1320, 1333, 1410, 1441, 1457, 1460, 1462, 1463, 1469, 1473, 1479, 1493, 1642, 1751, 3026, 3027, 3030, 3072, 3085, 3106, 3108, 3109, 3113, 3118, 3122, 3127, 3494, 3558, 3680, 3764
Zero-point energy: 637 kJ/mol
Entropy at 298.15 K (vibrations below 60 cm^-1 counted as 60): 553.6 J/(mol K)
Rotational constants (GHz): 0.738, 0.399, 0.365